Reaction enthalpies from bond strengths, computed (gas phase, 298.15 K, bond dissociation enthalpies in kcal/mol, from a machine-learned potential, ±0.5 kcal/mol):

C=CC(OCC=CCF)C(=C)C + [H][H] (hydrogen) -> C (methane) + C=CC(C=C)OCC=CCF; broken C-C in C=CC(OCC=CCF)C(=C)C 102.2, H-H in [H][H] (hydrogen) 104.1; formed C-H in C (methane) 104.7, C-H in C=CC(C=C)OCC=CCF 110.2; ΔH 206.3 - 214.9 = -8.6 kcal/mol

NCc1ccccc1S + F (hydrogen fluoride) -> NCc1ccccc1F + S (hydrogen sulfide); broken C-S in NCc1ccccc1S 89.6, F-H in F (hydrogen fluoride) 136.3; formed C-F in NCc1ccccc1F 126.9, S-H in S (hydrogen sulfide) 90.9; ΔH 225.9 - 217.8 = 8.1 kcal/mol